Conformers (computed, isolated molecules, atoms numbered as in the SMILES, hydrogens last, machine-learned potential, ±0.1 kcal/mol)

CN(C)[C@@H]1C[C@H]1Cl

| conformer | shape | energy above the lowest (kcal/mol) |
| --- | --- | --- |
| 1 | C1-N2-C4-C5 154° | 0.00 |
| 2 | C1-N2-C4-C5 22° | 3.80 |
| 3 | C1-N2-C4-C5 -76° | 4.45 |

CN(C)[C@@H]1C[C@@H]1N

| conformer | shape | energy above the lowest (kcal/mol) |
| --- | --- | --- |
| 1 | C1-N2-C4-C5 157°; C5-C6-N7-H18 -46° | 0.00 |
| 2 | C1-N2-C4-C5 10°; C5-C6-N7-H18 81° | 5.27 |
| 3 | C1-N2-C4-C5 -116°; C5-C6-N7-H18 97° | 5.91 |

CN(C)[C@@H]1C[C@H]1N

| conformer | shape | energy above the lowest (kcal/mol) |
| --- | --- | --- |
| 1 | C1-N2-C4-C5 -83°; C5-C6-N7-H18 158° | 0.00 |
| 2 | C1-N2-C4-C5 -83°; C5-C6-N7-H18 48° | 1.79 |
| 3 | C1-N2-C4-C5 -81°; C5-C6-N7-H18 23° | 1.81 |
| 4 | C1-N2-C4-C5 146°; C5-C6-N7-H18 -86° | 4.18 |
| 5 | C1-N2-C4-C5 52°; C5-C6-N7-H18 -84° | 4.23 |

CN(C)[C@@H]1C[C@@H]1O

| conformer | shape | energy above the lowest (kcal/mol) |
| --- | --- | --- |
| 1 | C1-N2-C4-C5 -77°; C5-C6-O7-H18 -57°; hydrogen bond O7-H···N2 2.14 Å | 0.00 |
| 2 | C1-N2-C4-C5 142°; C5-C6-O7-H18 72° | 6.89 |

CN(C)[C@@H]1C[C@H]1c1ccc(Cl)cc1

| conformer | shape | energy above the lowest (kcal/mol) |
| --- | --- | --- |
| 1 | C1-N2-C4-C5 -83°; C5-C6-C7-C8 -53° | 0.00 |
| 2 | C1-N2-C4-C5 149°; C5-C6-C7-C8 28° | 2.60 |
| 3 | C1-N2-C4-C5 49°; C5-C6-C7-C8 136° | 4.11 |

CN(C)[C@@H]1C[C@@H]1c1ccc(F)cc1

| conformer | shape | energy above the lowest (kcal/mol) |
| --- | --- | --- |
| 1 | C1-N2-C4-C5 -84°; C5-C6-C7-C8 -22° | 0.00 |
| 2 | C1-N2-C4-C5 -112°; C5-C6-C7-C8 -133° | 5.83 |
| 3 | C1-N2-C4-C5 157°; C5-C6-C7-C8 -155° | 5.98 |